Calculated acidities (gas phase, 298.15 K, machine-learned potential, ±0.02 eV)

CC(=O)NCC=C[N+](=O)[O-]

| ion formed | atom | deprotonation enthalpy (eV) |
| --- | --- | --- |
| CC(=O)[N-]CC=C[N+](=O)[O-] | N | 14.981 |
| [CH2-]C(=O)NCC=C[N+](=O)[O-] | C | 15.803 |

CC(=O)OC=CCBr

| ion formed | atom | deprotonation enthalpy (eV) |
| --- | --- | --- |
| [CH2-]C(=O)OC=CCBr | C | 15.422 |

CC(=O)OC=CCC#N

| ion formed | atom | deprotonation enthalpy (eV) |
| --- | --- | --- |
| CC(=O)OC=C[CH-]C#N | C | 15.275 |
| [CH2-]C(=O)OC=CCC#N | C | 15.348 |

CC(=O)OC=CCC(C)(C)C

| ion formed | atom | deprotonation enthalpy (eV) |
| --- | --- | --- |
| [CH2-]C(=O)OC=CCC(C)(C)C | C | 15.697 |

CC(=O)OC=CCC1CC1

| ion formed | atom | deprotonation enthalpy (eV) |
| --- | --- | --- |
| [CH2-]C(=O)OC=CCC1CC1 | C | 15.720 |

CC(=O)OC=CCCC#N

| ion formed | atom | deprotonation enthalpy (eV) |
| --- | --- | --- |
| [CH2-]C(=O)OC=CCCC#N | C | 15.420 |
| CC(=O)OC=CC[CH-]C#N | C | 16.012 |

CC(=O)OC=CCCN

| ion formed | atom | deprotonation enthalpy (eV) |
| --- | --- | --- |
| [CH2-]C(=O)OC=CCCN | C | 15.610 |
| CC(=O)OC=CCC[NH-] | N | 16.930 |

CC(=O)OCC=CC(=O)O

| ion formed | atom | deprotonation enthalpy (eV) |
| --- | --- | --- |
| CC(=O)OCC=CC(=O)[O-] | O | 14.778 |
| [CH2-]C(=O)OCC=CC(=O)O | C | 15.825 |